# Bond lengths and angles of C#CCC/C=C/S (calculated, gas phase, atoms numbered as in the SMILES, hydrogens last)

| bond | length (Å) |
| --- | --- |
| C1#C2 | 1.205 |
| C2-C3 | 1.462 |
| C3-C4 | 1.536 |
| C4-C5 | 1.496 |
| C5=C6 | 1.334 |
| C6-S7 | 1.754 |

| angle | value (degrees) |
| --- | --- |
| C1-C2-C3 | 178.4 |
| C2-C3-C4 | 112.3 |
| C3-C4-C5 | 112.4 |
| C4-C5-C6 | 123.2 |
| C5-C6-S7 | 127.3 |